**Conformers, computed (isolated molecules, atoms numbered as in the SMILES, hydrogens last, ±0.1 kcal/mol)**

C#CC/C=C/N[C@@H](C#CC)C=C

conformer: shape, ΔE (kcal/mol)
- 1: C2-C3-C4-C5 3°; C4-C5-N6-C7 12°; C5-N6-C7-C8 63°; N6-C7-C11-C12 -124°, 0.00
- 2: C2-C3-C4-C5 3°; C4-C5-N6-C7 12°; C5-N6-C7-C8 64°; N6-C7-C11-C12 -124°, 0.01
- 3: C2-C3-C4-C5 -124°; C4-C5-N6-C7 -141°; C5-N6-C7-C8 63°; N6-C7-C11-C12 -126°, 0.94
- 4: C2-C3-C4-C5 -117°; C4-C5-N6-C7 12°; C5-N6-C7-C8 65°; N6-C7-C11-C12 14°, 1.43
- 5: C2-C3-C4-C5 -4°; C4-C5-N6-C7 -6°; C5-N6-C7-C8 164°; N6-C7-C11-C12 -4°, 1.55

C#CC/C=C\N[C@@H](C#CC)C=C

- 1: C2-C3-C4-C5 -57°; C4-C5-N6-C7 163°; C5-N6-C7-C8 164°; N6-C7-C11-C12 -2°, 0.00
- 2: C2-C3-C4-C5 -65°; C4-C5-N6-C7 -141°; C5-N6-C7-C8 68°; N6-C7-C11-C12 -125°, 0.40
- 3: C2-C3-C4-C5 -55°; C4-C5-N6-C7 158°; C5-N6-C7-C8 175°; N6-C7-C11-C12 116°, 0.58
- 4: C2-C3-C4-C5 149°; C4-C5-N6-C7 -141°; C5-N6-C7-C8 69°; N6-C7-C11-C12 11°, 1.38
- 5: C2-C3-C4-C5 113°; C4-C5-N6-C7 -154°; C5-N6-C7-C8 167°; N6-C7-C11-C12 120°, 1.71